## Computed conformers (gas phase, atoms numbered as in the SMILES, hydrogens last, ±0.4 kJ/mol)

### CC(=O)O[C@H](N)C(=O)OCCc1ccccc1

conformer,shape,relative energy (kJ/mol)
1,C1-C2-O4-C5 -180°; C2-O4-C5-N6 -74°; O4-C5-N6-H22 61°; O4-C5-C7-O8 90°; C5-C7-O9-C10 175°,0.0
2,C1-C2-O4-C5 -177°; C2-O4-C5-N6 177°; O4-C5-N6-H22 -59°; O4-C5-C7-O8 41°; C5-C7-O9-C10 180°,2.4
3,C1-C2-O4-C5 179°; C2-O4-C5-N6 -146°; O4-C5-N6-H22 -61°; O4-C5-C7-O8 63°; C5-C7-O9-C10 179°,4.6
4,C1-C2-O4-C5 -175°; C2-O4-C5-N6 -174°; O4-C5-N6-H22 -70°; O4-C5-C7-O8 -155°; C5-C7-O9-C10 175°,9.0
5,C1-C2-O4-C5 -174°; C2-O4-C5-N6 -169°; O4-C5-N6-H22 -62°; O4-C5-C7-O8 11°; C5-C7-O9-C10 -176°,11.0

### CC(=O)O[C@H](N)C(=O)OCN(C)C

conformer,shape,relative energy (kJ/mol)
1,C1-C2-O4-C5 -176°; C2-O4-C5-N6 179°; O4-C5-N6-H18 -57°; O4-C5-C7-O8 39°; C5-C7-O9-C10 -175°,0.0
2,C1-C2-O4-C5 179°; C2-O4-C5-N6 71°; O4-C5-N6-H18 53°; O4-C5-C7-O8 145°; C5-C7-O9-C10 -178°,1.7
3,C1-C2-O4-C5 176°; C2-O4-C5-N6 -75°; O4-C5-N6-H18 106°; O4-C5-C7-O8 123°; C5-C7-O9-C10 174°,2.5
4,C1-C2-O4-C5 180°; C2-O4-C5-N6 72°; O4-C5-N6-H18 -74°; O4-C5-C7-O8 141°; C5-C7-O9-C10 -180°,6.2
5,C1-C2-O4-C5 -179°; C2-O4-C5-N6 178°; O4-C5-N6-H18 -57°; O4-C5-C7-O8 -146°; C5-C7-O9-C10 -177°,6.9

### CC(=O)O[C@H](N)C(=O)OCS

conformer,shape,relative energy (kJ/mol)
1,C1-C2-O4-C5 -178°; C2-O4-C5-N6 178°; O4-C5-N6-H16 -58°; O4-C5-C7-O8 41°; C5-C7-O9-C10 -179°,0.0
2,C1-C2-O4-C5 -178°; C2-O4-C5-N6 179°; O4-C5-N6-H16 -57°; O4-C5-C7-O8 39°; C5-C7-O9-C10 -176°,2.0
3,C1-C2-O4-C5 -178°; C2-O4-C5-N6 71°; O4-C5-N6-H16 -72°; O4-C5-C7-O8 142°; C5-C7-O9-C10 -179°,3.4
4,C1-C2-O4-C5 -178°; C2-O4-C5-N6 178°; O4-C5-N6-H16 -57°; O4-C5-C7-O8 43°; C5-C7-O9-C10 -180°,8.0
5,C1-C2-O4-C5 180°; C2-O4-C5-N6 73°; O4-C5-N6-H16 -72°; O4-C5-C7-O8 143°; C5-C7-O9-C10 177°,11.9